Reaction thermochemistry (computed, gas phase, 298.15 K, ±3 kJ/mol)

reaction	heat of reaction (kJ/mol)	Gibbs energy of reaction (kJ/mol)	log10 K
CCCC(C)c1ccccc1Cl + methane, C → pentane, CCCCC + Cc1ccccc1Cl	13.0	3.1	-0.6
CCCC(C)c1ccccc1Cl + chlorine, ClCl → CC(CCCCl)c1ccccc1Cl + hydrogen chloride, Cl	-123.7	-118.1	20.7
CCCC(C)c1ccccc1Cl + chlorine, ClCl → CCCC(C)c1ccc(Cl)cc1Cl + hydrogen chloride, Cl	-120.8	-118.1	20.7
CCCC(C)c1ccccc1Cl + chlorine, ClCl → CCC(Cl)C(C)c1ccccc1Cl + hydrogen chloride, Cl	-131.8	-126.9	22.2
CCCC(C)c1ccccc1Cl + nitric acid, O[N+](=O)[O-] → CCCC(C)c1cc([N+](=O)[O-])ccc1Cl + water, O	-127.1	-120.9	21.2
CCCC(C)c1ccccc1Cl + chlorine, ClCl → CCCC(C)c1cccc(Cl)c1Cl + hydrogen chloride, Cl	-113.5	-110.4	19.3
CCCC(C)c1ccccc1Cl + nitric acid, O[N+](=O)[O-] → CCCC(C)c1c(Cl)cccc1[N+](=O)[O-] + water, O	-101.7	-93.9	16.5
CCCC(C)c1ccccc1Cl + methane, C → ethane, CC + CCCCc1ccccc1Cl	12.6	7.5	-1.3
CSC1CC(=O)N(Br)C1 + chlorine, ClCl → O=C1CC(SCCl)CN1Br + hydrogen chloride, Cl	-113.1	-109.1	19.1
CSC1CC(=O)N(Br)C1 + chlorine, ClCl → CSC1(Cl)CC(=O)N(Br)C1 + hydrogen chloride, Cl	-120.3	-116.4	20.4
CSC1CC(=O)N(Br)C1 + hydrogen peroxide, OO → CS(=O)C1CC(=O)N(Br)C1 + water, O	-218.3	-209.7	36.7
C=CCC=CC=CN + hydrogen, [H][H] → CCCC=CC=CN	-126.3	-89.8	15.7
C=CCC=CC=CN + water, O → C=CCCC(O)C=CN	-27.2	21.2	-3.7
C=CCC=CC=CN + hydrogen bromide, Br → C=CCC=CCC(N)Br	-59.4	-13.3	2.3
C=CCC=CC=CN + water, O → C=CCC=CC(O)CN	-7.0	40.8	-7.1
C=CCC=CC=CN + ethylene, C=C → C=CCC1C=CC(N)CC1	-146.3	-86.0	15.1
C=CCC=CC=CN + bromine, BrBr → NC=CC=CCC(Br)CBr	-130.8	-80.2	14.1
C=CCC=CC=CN + 1,3-butadiene, C=CC=C → C=CCC1CC=CCC1C=CN	-145.4	-83.5	14.6
C=CCC=CC=CN + hydrogen bromide, Br → C=CCCC(Br)C=CN	-60.1	-13.9	2.4
ON=CN(Cc1ncn[nH]1)c1cc[nH]n1 + nitric acid, O[N+](=O)[O-] → O=[N+]([O-])c1n[nH]c(CN(C=NO)c2cc[nH]n2)n1 + water, O	-95.5	-88.4	15.5
ON=CN(Cc1ncn[nH]1)c1cc[nH]n1 + chlorine, ClCl → ON=CN(c1cc[nH]n1)C(Cl)c1ncn[nH]1 + hydrogen chloride, Cl	-100.4	-97.2	17.0
ON=CN(Cc1ncn[nH]1)c1cc[nH]n1 + methane, C → CN(C=NO)c1cc[nH]n1 + Cc1ncn[nH]1	27.6	10.2	-1.8
ON=CN(Cc1ncn[nH]1)c1cc[nH]n1 + chlorine, ClCl → ON=CN(Cc1ncn[nH]1)c1cc(Cl)[nH]n1 + hydrogen chloride, Cl	-108.7	-106.1	18.6
ON=CN(Cc1ncn[nH]1)c1cc[nH]n1 + nitric acid, O[N+](=O)[O-] → O=[N+]([O-])c1cc(N(C=NO)Cc2ncn[nH]2)n[nH]1 + water, O	-105.5	-98.2	17.2
ON=CN(Cc1ncn[nH]1)c1cc[nH]n1 + chlorine, ClCl → ON=CN(Cc1nc(Cl)n[nH]1)c1cc[nH]n1 + hydrogen chloride, Cl	-113.1	-109.7	19.2
ON=CN(Cc1ncn[nH]1)c1cc[nH]n1 + hydrogen, [H][H] → ONCN(Cc1ncn[nH]1)c1cc[nH]n1	-53.0	-14.3	2.5
CON1CCC(F)CC1=O + chlorine, ClCl → CON1CCC(F)C(Cl)C1=O + hydrogen chloride, Cl	-101.3	-98.7	17.3
CON1CCC(F)CC1=O + chlorine, ClCl → CON1CC(Cl)C(F)CC1=O + hydrogen chloride, Cl	-118.2	-115.6	20.3
Clc1cc(-c2ccccc2)no1 + chlorine, ClCl → Clc1cccc(-c2cc(Cl)on2)c1 + hydrogen chloride, Cl	-121.2	-119.1	20.9
Clc1cc(-c2ccccc2)no1 + nitric acid, O[N+](=O)[O-] → O=[N+]([O-])c1c(-c2ccccc2)noc1Cl + water, O	-80.5	-74.1	13.0
Clc1cc(-c2ccccc2)no1 + nitric acid, O[N+](=O)[O-] → O=[N+]([O-])c1ccccc1-c1cc(Cl)on1 + water, O	-103.4	-96.9	17.0
Clc1cc(-c2ccccc2)no1 + chlorine, ClCl → Clc1ccc(-c2cc(Cl)on2)cc1 + hydrogen chloride, Cl	-121.9	-119.8	21.0
O=S(=O)(CCc1ccccc1)NCBr + nitric acid, O[N+](=O)[O-] → O=[N+]([O-])c1ccccc1CCS(=O)(=O)NCBr + water, O	-117.0	-107.6	18.9
O=S(=O)(CCc1ccccc1)NCBr + chlorine, ClCl → O=S(=O)(CC(Cl)c1ccccc1)NCBr + hydrogen chloride, Cl	-116.7	-113.8	19.9
O=S(=O)(CCc1ccccc1)NCBr + chlorine, ClCl → O=S(=O)(CCc1ccc(Cl)cc1)NCBr + hydrogen chloride, Cl	-115.2	-115.4	20.2
O=S(=O)(CCc1ccccc1)NCBr + chlorine, ClCl → O=S(=O)(NCBr)C(Cl)Cc1ccccc1 + hydrogen chloride, Cl	-101.5	-100.8	17.7
O=S(=O)(CCc1ccccc1)NCBr + hydrogen chloride, Cl → O=S(=O)(CCc1ccccc1)NCCl + hydrogen bromide, Br	8.6	7.8	-1.4
O=S(=O)(CCc1ccccc1)NCBr + methane, C → CCS(=O)(=O)NCBr + toluene, Cc1ccccc1	19.3	1.8	-0.3
O=S(=O)(CCc1ccccc1)NCBr + nitric acid, O[N+](=O)[O-] → O=[N+]([O-])c1cccc(CCS(=O)(=O)NCBr)c1 + water, O	-120.0	-112.1	19.6
O=S(=O)(CCc1ccccc1)NCBr + ammonia, N → NCNS(=O)(=O)CCc1ccccc1 + hydrogen bromide, Br	15.6	15.9	-2.8
COCOC(=O)C(C)O + water, O → lactic acid, CC(O)C(=O)O + COCO	5.9	-0.6	0.1
COCOC(=O)C(C)O → C=CC(=O)OCOC + water, O	51.8	5.2	-0.9
COCOC(=O)C(C)O + chlorine, ClCl → CC(O)C(=O)OCOCCl + hydrogen chloride, Cl	-129.5	-126.7	22.2
COCOC(=O)C(C)O + methane, C → 2-propanol, CC(C)O + COCOC=O	40.3	30.2	-5.3
COCOC(=O)C(C)O + chlorine, ClCl → COCOC(=O)C(C)(O)Cl + hydrogen chloride, Cl	-134.0	-130.6	22.9
COCOC(=O)C(C)O → COCOC(=O)C(C)=O + hydrogen, [H][H]	89.3	49.9	-8.7
COC(=O)c1cccc(C(=O)O)n1 + chlorine, ClCl → COC(=O)c1cc(Cl)cc(C(=O)O)n1 + hydrogen chloride, Cl	-116.7	-114.7	20.1
COC(=O)c1cccc(C(=O)O)n1 + nitric acid, O[N+](=O)[O-] → COC(=O)c1cc([N+](=O)[O-])cc(C(=O)O)n1 + water, O	-103.5	-97.9	17.2
COC(=O)c1cccc(C(=O)O)n1 + methylamine, CN → CNC(=O)c1cccc(C(=O)OC)n1 + water, O	-41.4	-40.0	7.0
COC(=O)c1cccc(C(=O)O)n1 → 2-methoxycarbonylpyridine, COC(=O)c1ccccn1 + carbon dioxide, O=C=O	-12.1	-58.3	10.2
COC(=O)c1cccc(C(=O)O)n1 + nitric acid, O[N+](=O)[O-] → COC(=O)c1ccc([N+](=O)[O-])c(C(=O)O)n1 + water, O	-76.3	-71.1	12.5
COC(=O)c1cccc(C(=O)O)n1 + water, O → methanol, CO + O=C(O)c1cccc(C(=O)O)n1	22.7	17.6	-3.1
COC(=O)c1cccc(C(=O)O)n1 + methanol, CO → COC(=O)c1cccc(C(=O)OC)n1 + water, O	-6.0	-0.4	0.1
CSC1CCC(CN)C1 + chlorine, ClCl → CSC1CC(Cl)C(CN)C1 + hydrogen chloride, Cl	-135.2	-132.0	23.1
CSC1CCC(CN)C1 + chlorine, ClCl → CSC1CCC(Cl)(CN)C1 + hydrogen chloride, Cl	-146.4	-141.9	24.9
CSC1CCC(CN)C1 + methane, C → methylamine, CN + CSC1CCC(C)C1	18.9	9.3	-1.6
CSC1CCC(CN)C1 + hydrogen peroxide, OO → CS(=O)C1CCC(CN)C1 + water, O	-226.4	-219.3	38.4
CNc1nnno1 + chlorine, ClCl → ClCNc1nnno1 + hydrogen chloride, Cl	-119.0	-115.7	20.3
CS(=O)(=O)OCOc1ccccc1 + nitric acid, O[N+](=O)[O-] → CS(=O)(=O)OCOc1cccc([N+](=O)[O-])c1 + water, O	-116.6	-110.6	19.4
CS(=O)(=O)OCOc1ccccc1 + water, O → CS(=O)(=O)O + OCOc1ccccc1	13.2	3.4	-0.6
CS(=O)(=O)OCOc1ccccc1 + chlorine, ClCl → O=S(=O)(CCl)OCOc1ccccc1 + hydrogen chloride, Cl	-78.1	-75.8	13.3
CS(=O)(=O)OCOc1ccccc1 + nitric acid, O[N+](=O)[O-] → CS(=O)(=O)OCOc1ccc([N+](=O)[O-])cc1 + water, O	-125.5	-118.8	20.8
CS(=O)(=O)OCOc1ccccc1 + chlorine, ClCl → CS(=O)(=O)OC(Cl)Oc1ccccc1 + hydrogen chloride, Cl	-113.9	-111.9	19.6
CS(=O)(=O)OCOc1ccccc1 + chlorine, ClCl → CS(=O)(=O)OCOc1cccc(Cl)c1 + hydrogen chloride, Cl	-120.7	-117.7	20.6
CS(=O)(=O)OCOc1ccccc1 + ammonia, N → NCOc1ccccc1 + CS(=O)(=O)O	2.7	-7.5	1.3
CS(=O)(=O)OCOc1ccccc1 + chlorine, ClCl → CS(=O)(=O)OCOc1ccc(Cl)cc1 + hydrogen chloride, Cl	-119.5	-117.0	20.5